Computed electron affinities of radicals (isolated molecules, 298.15 K, ±0.02 eV)

radical: anion, electron affinity (eV)
- CC(C)(C)c1cccc(N[CH]C(N)=O)c1: CC(C)(C)c1cccc(N[CH-]C(N)=O)c1, 1.455
- CN(C)CC=CC(=O)[CH]S: CN(C)CC=CC(=O)[CH-]S, 1.870
- CC(C)(C)c1cccc([N]CC(N)=O)c1: CC(C)(C)c1cccc([N-]CC(N)=O)c1, 2.000
- [NH]c1ccc(C#CCOC(F)(F)F)cc1: [NH-]c1ccc(C#CCOC(F)(F)F)cc1, 2.274
- [CH2]C(=O)OC(C=C)SC#N: C=CC(OC([CH2-])=O)SC#N, 2.548
- CN(C)CC=CC(=O)C[S]: CN(C)CC=CC(=O)C[S-], 2.597
- C[N]C(=O)NCSC: C[N-]C(=O)NCSC, 2.610
- CNC(=O)[N]CSC: CNC(=O)[N-]CSC, 2.628
- CC(C)(C)c1cccc(S(=O)(=O)[N]CN)c1: CC(C)(C)c1cccc(S(=O)(=O)[N-]CN)c1, 3.240
- [O]B(O)c1ccccc1: [O-]B(O)c1ccccc1, 3.313
- CC(C)(C)c1cccc(NCC([NH])=O)c1: CC(C)(C)c1cccc(NCC([NH-])=O)c1, 3.424
- O=C(O)[CH]c1nnno1: O=C(O)[CH-]c1nnno1, 3.551
- [O]C(=O)Cc1nnno1: O=C([O-])Cc1nnno1, 4.281